## Calculated bonds broken and formed (isolated molecules, 298.15 K, bond dissociation enthalpies in kcal/mol, ±0.6 kcal/mol)

C=CC1CCC(=O)C(C(C)=O)C1 + Cl -> CCl + C=CC1CCC(=O)C(C=O)C1
Broken: C-C in C=CC1CCC(=O)C(C(C)=O)C1 85.0, Cl-H in Cl 103.0
Formed: C-Cl in CCl 83.6, C-H in C=CC1CCC(=O)C(C=O)C1 89.2
ΔH = 188.0 - 172.8 = 15.2 kcal/mol